**Electron affinities of radicals, computed (gas phase, 298.15 K, ±0.4 kcal/mol)**

radical: anion | electron affinity (kcal/mol)
[O]CC(O)CC1CO1: [O-]CC(O)CC1CO1 | 59.2
[O]C(CO)CC1CO1: [O-]C(CO)CC1CO1 | 61.9
[O]CC(O)CCl: [O-]CC(O)CCl | 63.0
[O]C(CO)CCl: [O-]C(CO)CCl | 67.8
[O]CC(O)CF: [O-]CC(O)CF | 61.1
[O]C(CO)CF: [O-]C(CO)CF | 64.6
[O]C(O)CO: [O-]C(O)CO | 65.0
[O]CC(O)S: [O-]CC(O)S | 64.5
OCC(O)[S]: OCC(O)[S-] | 65.4